Geometry, computed (isolated molecules, Å, at the energy minimum)

**O=[N+]([O-])c1ccc([C@H]2N[C@@H]2Cl)cc1, C8H7ClN2O2**

20
O=[N+]([O-])c1ccc([C@H]2N[C@@H]2Cl)cc1
H -1.795 0.444 -0.844
H -2.302 0.339 1.972
H 2.794 -1.322 -0.266
C -0.529 1.524 1.288
Cl -1.856 1.905 3.704
C -1.757 1.266 2.076
O 0.762 -2.815 -3.192
N -1.815 2.173 0.958
C -0.311 -0.923 -1.581
H -1.818 3.133 1.282
C -0.005 0.524 0.326
C 1.292 0.035 0.487
H 1.912 0.412 1.290
H 0.213 2.125 1.798
C -0.800 0.043 -0.714
C 0.979 -1.394 -1.391
O 2.645 -2.810 -2.121
N 1.502 -2.418 -2.305
H -0.905 -1.309 -2.395
C 1.795 -0.931 -0.372

Rotational constants (GHz): 2.527, 0.266, 0.252

**O=[N+]([O-])c1ccc([C@H]2N[C@H]2O)cc1, C8H8N2O3**

21
O=[N+]([O-])c1ccc([C@H]2N[C@H]2O)cc1
O 2.329 -1.545 3.346
H -1.151 1.591 -3.354
H -1.466 -1.686 -0.826
C -0.074 -1.971 0.770
H -0.201 -3.040 0.836
H 0.423 1.865 0.621
C 0.304 0.792 0.661
H 1.707 0.495 2.278
H 1.186 1.432 -1.800
H -2.352 0.641 -1.407
C -0.773 -1.205 -0.150
O 0.727 1.378 -2.644
C -0.590 0.178 -0.215
C 1.015 0.039 1.588
O 1.368 -3.340 2.607
C -0.621 1.540 -2.414
N -1.027 2.400 -1.328
H -1.849 2.944 -1.551
N 1.561 -2.132 2.599
C -1.329 0.955 -1.241
C 0.814 -1.331 1.623

Rotational constants (GHz): 2.305, 0.390, 0.369